**Conformers (calculated, isolated molecules, atoms numbered as in the SMILES, hydrogens last, machine-learned potential, ±0.1 kcal/mol)**

**F[C@@H]1CC[C@H](Cl)CC1**

conformer: shape | energy above the lowest (kcal/mol)
1: F1 on C2 axial; Cl6 on C5 equatorial | 0.00
2: F1 on C2 equatorial; Cl6 on C5 axial | 0.30

**F[C@@H]1CC[C@@H](Cl)CC1**

1: F1 on C2 axial; Cl6 on C5 axial | 0.00
2: F1 on C2 equatorial; Cl6 on C5 equatorial | 0.81
3: differs in other angles | 7.13

**CCOc1cc(Br)cc(SC)c1**

1: C1-C2-O3-C4 -179°; C2-O3-C4-C5 180°; C8-C9-S10-C11 -2° | 0.00
2: C1-C2-O3-C4 -178°; C2-O3-C4-C5 -1°; C8-C9-S10-C11 180° | 0.01
3: C1-C2-O3-C4 179°; C2-O3-C4-C5 1°; C8-C9-S10-C11 0° | 0.18
4: C1-C2-O3-C4 -179°; C2-O3-C4-C5 178°; C8-C9-S10-C11 117° | 1.55